Bond dissociation enthalpy by substituent, computed (gas phase, 298.15 K, ±2 kJ/mol)

substituent	molecule	product	bond dissociation enthalpy (kJ/mol)
amino	N#Cc1cccc(OCN)c1	N#Cc1cccc(O[CH]N)c1 + [H]	399.5
acetyl	CC(=O)COc1cccc(C#N)c1	CC(=O)[CH]Oc1cccc(C#N)c1 + [H]	365.9
methyl	CCOc1cccc(C#N)c1	C[CH]Oc1cccc(C#N)c1 + [H]	404.6
formyl	N#Cc1cccc(OCC=O)c1	N#Cc1cccc(O[CH]C=O)c1 + [H]	359.7
cyclopropyl	N#Cc1cccc(OCC2CC2)c1	N#Cc1cccc(O[CH]C2CC2)c1 + [H]	398.6
vinyl	C=CCOc1cccc(C#N)c1	C=C[CH]Oc1cccc(C#N)c1 + [H]	345.7
methylthio	CSCOc1cccc(C#N)c1	CS[CH]Oc1cccc(C#N)c1 + [H]	392.3
benzyl	N#Cc1cccc(OCCc2ccccc2)c1	N#Cc1cccc(O[CH]Cc2ccccc2)c1 + [H]	406.6
acetoxy	CC(=O)OCOc1cccc(C#N)c1	CC(=O)O[CH]Oc1cccc(C#N)c1 + [H]	416.8
methoxy	COCOc1cccc(C#N)c1	CO[CH]Oc1cccc(C#N)c1 + [H]	412.4
chloro	N#Cc1cccc(OCCl)c1	N#Cc1cccc(O[CH]Cl)c1 + [H]	406.0
carboxy	N#Cc1cccc(OCC(=O)O)c1	N#Cc1cccc(O[CH]C(=O)O)c1 + [H]	377.3
H	COc1cccc(C#N)c1	[CH2]Oc1cccc(C#N)c1 + [H]	411.5
cyano	N#CCOc1cccc(C#N)c1	N#C[CH]Oc1cccc(C#N)c1 + [H]	374.6
phenyl	N#Cc1cccc(OCc2ccccc2)c1	N#Cc1cccc(O[CH]c2ccccc2)c1 + [H]	358.8
methylsulfonyl	CS(=O)(=O)COc1cccc(C#N)c1	CS(=O)(=O)[CH]Oc1cccc(C#N)c1 + [H]	408.5
methoxycarbonyl	COC(=O)COc1cccc(C#N)c1	COC(=O)[CH]Oc1cccc(C#N)c1 + [H]	381.0
ethynyl	C#CCOc1cccc(C#N)c1	C#C[CH]Oc1cccc(C#N)c1 + [H]	365.1
ethyl	CCCOc1cccc(C#N)c1	CC[CH]Oc1cccc(C#N)c1 + [H]	406.0
trifluoromethyl	N#Cc1cccc(OCC(F)(F)F)c1	N#Cc1cccc(O[CH]C(F)(F)F)c1 + [H]	410.5

substituent	molecule	product	bond dissociation enthalpy (kJ/mol)
methoxycarbonyl	COC(=O)CC(CC=O)OC	COC(=O)CC([CH]C=O)OC + [H]	384.8
dimethylphosphino	COC(CC=O)CP(C)C	COC([CH]C=O)CP(C)C + [H]	380.6
acetoxy	COC(CC=O)COC(C)=O	COC([CH]C=O)COC(C)=O + [H]	386.6
H	COC(C)CC=O	COC(C)[CH]C=O + [H]	382.5
4-methylphenyl	COC(CC=O)Cc1ccc(C)cc1	COC([CH]C=O)Cc1ccc(C)cc1 + [H]	384.3
methoxy	COCC(CC=O)OC	COCC([CH]C=O)OC + [H]	383.4
2-hydroxyethyl	COC(CC=O)CCCO	COC([CH]C=O)CCCO + [H]	377.8
hydroxymethyl	COC(CC=O)CCO	COC([CH]C=O)CCO + [H]	383.9

substituent	molecule	product	bond dissociation enthalpy (kJ/mol)
4-nitrophenyl	C=CC(OC(=O)CCN)c1ccc([N+](=O)[O-])cc1	C=[C]C(OC(=O)CCN)c1ccc([N+](=O)[O-])cc1 + [H]	458.4
propynyl	C=CC(C#CC)OC(=O)CCN	C=[C]C(C#CC)OC(=O)CCN + [H]	462.1
phenoxy	C=CC(OC(=O)CCN)Oc1ccccc1	C=[C]C(OC(=O)CCN)Oc1ccccc1 + [H]	466.8
hydroxy	C=CC(O)OC(=O)CCN	C=[C]C(O)OC(=O)CCN + [H]	466.1
4-methylphenyl	C=CC(OC(=O)CCN)c1ccc(C)cc1	C=[C]C(OC(=O)CCN)c1ccc(C)cc1 + [H]	457.5
H	C=CCOC(=O)CCN	C=[C]COC(=O)CCN + [H]	458.5
fluoro	C=CC(F)OC(=O)CCN	C=[C]C(F)OC(=O)CCN + [H]	466.4